Calculated positions (Å) and forces (kcal/mol/Å, ±0.2), distorted molecules. Atoms in the order of the SMILES, hydrogens last

## CP(C)(=O)CC1CCC1

Energy above the relaxed shape: 38.6 kcal/mol

{"atoms": ["C", "P", "C", "O", "C", "C", "C", "C", "C", "H", "H", "H", "H", "H", "H", "H", "H", "H", "H", "H", "H", "H", "H", "H"],
 "positions": [[0.253, 0.749, -2.221], [0.654, 1.604, -0.594], [2.5, 1.846, -0.863], [-0.069, 2.622, -0.232], [0.734, 0.109, 0.555], [-0.667, -0.293, 0.977], [-0.822, -1.421, 2.02], [-2.083, -1.885, 1.261], [-1.554, -1.129, 0.023], [0.865, -0.114, -2.484], [0.353, 1.512, -2.992], [-0.79, 0.448, -2.164], [2.601, 2.601, -1.641], [3.071, 0.961, -1.142], [2.892, 2.251, 0.068], [1.279, -0.75, 0.152], [1.29, 0.47, 1.424], [-1.215, 0.593, 1.3], [-0.016, -2.149, 1.919], [-0.92, -1.138, 3.066], [-2.258, -2.954, 1.168], [-2.979, -1.409, 1.656], [-2.272, -0.603, -0.603], [-0.941, -1.782, -0.602]],
 "forces": [[-9.4, 25.1, 19.1], [281.8, -394.8, -141.6], [-27.9, 16.1, 8.0], [-228.7, 322.2, 114.4], [-14.5, 28.1, -2.0], [4.2, -2.5, 2.4], [-2.0, -0.3, 0.6], [-0.7, -0.4, 0.1], [-0.1, -0.4, 0.1], [2.8, 3.5, 8.5], [-1.5, -1.2, -3.8], [-2.2, -1.7, -4.3], [4.1, 1.5, -0.5], [-9.2, -2.3, 1.2], [4.7, 1.7, 0.2], [-0.3, 7.1, -6.5], [0.1, -1.7, 3.0], [-1.5, -0.4, 1.4], [0.2, 0.4, -0.1], [0.0, -0.2, 0.1], [-0.1, 0.2, 0.0], [0.2, -0.2, 0.0], [-0.1, -0.3, -0.1], [0.0, 0.4, -0.1]]}

Bond to hydrogen, length, relaxed length, force on H away from its neighbour:
C1–H10 1.090 1.090 -3.2
C1–H11 1.089 1.089 1.7
C1–H12 1.087 1.087 2.4
C3–H13 1.089 1.089 1.8
C3–H14 1.090 1.090 -3.3
C3–H15 1.088 1.088 2.5
C5–H16 1.094 1.094 -3.3
C5–H17 1.093 1.093 1.9
C6–H18 1.091 1.091 0.8
C7–H19 1.091 1.091 -0.1
C7–H20 1.088 1.088 0.0
C8–H21 1.087 1.087 -0.2
C8–H22 1.089 1.089 -0.3
C9–H23 1.088 1.088 0.0
C9–H24 1.092 1.092 -0.2

## FC(F)(F)O/C=C/C=C\C1CCC1

Energy above the relaxed shape: 8.9 kcal/mol

{"atoms": ["F", "C", "F", "F", "O", "C", "C", "C", "C", "C", "C", "C", "C", "H", "H", "H", "H", "H", "H", "H", "H", "H", "H", "H"],
 "positions": [[-0.916, -4.706, -2.515], [0.155, -4.579, -1.689], [-0.164, -5.244, -0.565], [1.132, -5.218, -2.286], [0.458, -3.273, -1.464], [-0.529, -2.575, -0.924], [-0.226, -1.304, -0.521], [-1.273, -0.426, 0.085], [-1.067, 0.826, 0.541], [0.194, 1.571, 0.527], [0.648, 2.223, 1.864], [1.157, 3.437, 1.051], [0.203, 3.054, -0.074], [-1.537, -2.992, -0.845], [0.77, -0.975, -0.626], [-2.246, -0.87, 0.192], [-1.932, 1.287, 0.968], [1.016, 1.013, 0.117], [-0.201, 2.489, 2.463], [1.446, 1.713, 2.44], [1.042, 4.426, 1.519], [2.19, 3.338, 0.741], [0.475, 3.112, -1.093], [-0.804, 3.461, 0.033]],
 "forces": [[6.9, 8.1, 12.3], [-24.6, -15.0, -12.0], [5.6, 11.8, -6.8], [12.6, 12.0, 7.0], [34.3, -65.5, -28.2], [-32.2, 81.2, 37.7], [-58.8, -22.8, 7.8], [34.9, -11.0, -10.2], [-3.8, -26.7, -11.3], [-1.5, 31.0, 5.7], [36.4, -2.7, -9.9], [-7.7, 18.2, 11.0], [-19.9, -33.7, 19.6], [12.4, -1.2, -3.2], [20.7, 8.6, -2.7], [-7.0, -1.8, -0.6], [-7.4, 12.8, 6.8], [6.2, -6.1, -6.3], [-8.0, 1.3, 10.4], [-18.4, 1.6, -2.5], [-0.1, -6.5, -5.5], [4.5, -4.5, 0.4], [12.3, 6.8, -23.4], [2.6, 3.9, 3.8]]}

Bond to hydrogen, length, relaxed length, force on H away from its neighbour:
C6–H14 1.094 1.080 -11.2
C7–H15 1.054 1.082 22.5
C8–H16 1.075 1.083 7.0
C9–H17 1.069 1.086 14.2
C10–H18 1.075 1.089 10.3
C11–H19 1.073 1.091 12.5
C11–H20 1.108 1.088 -15.3
C12–H21 1.100 1.088 -8.2
C12–H22 1.083 1.087 4.6
C13–H23 1.056 1.087 26.1
C13–H24 1.091 1.090 -0.6

## O[C@H](/C=C\Oc1ccccc1)c1ccc(Cl)cc1

Energy above the relaxed shape: 226.3 kcal/mol

{"atoms": ["O", "C", "C", "C", "O", "C", "C", "C", "C", "C", "C", "C", "C", "C", "C", "Cl", "C", "C", "H", "H", "H", "H", "H", "H", "H", "H", "H", "H", "H", "H", "H"],
 "positions": [[1.182, -0.749, 2.783], [0.37, -0.176, 1.767], [1.311, 0.314, 0.678], [1.174, 0.169, -0.447], [0.138, -0.522, -1.128], [0.27, -1.14, -2.361], [-0.781, -1.372, -3.057], [-0.768, -2.058, -4.323], [0.558, -2.51, -4.655], [1.765, -2.364, -3.915], [1.57, -1.55, -2.549], [-0.578, 0.893, 2.335], [-1.308, 1.434, 1.443], [-2.172, 2.547, 2.18], [-2.058, 2.849, 3.375], [-3.085, 4.255, 3.988], [-1.051, 2.216, 4.294], [-0.223, 1.264, 3.872], [1.672, -1.388, 2.353], [-0.181, -0.875, 1.27], [1.849, 0.91, 1.096], [2.003, 0.617, -1.277], [-1.692, -0.859, -2.601], [-1.49, -2.161, -4.934], [0.649, -3.084, -5.655], [2.574, -2.831, -4.028], [2.305, -1.499, -1.965], [-1.37, 1.191, 0.488], [-2.785, 3.114, 1.46], [-1.087, 2.428, 5.266], [0.454, 0.898, 4.39]],
 "forces": [[-40.8, 43.3, 30.4], [27.8, 23.0, 13.2], [-128.0, -73.0, 326.1], [11.2, -43.6, -503.7], [-27.9, 27.5, 45.2], [161.3, 27.6, 115.8], [-159.4, -3.5, -91.0], [189.2, 36.6, 146.5], [10.5, -30.6, -48.8], [-215.7, 140.7, 121.3], [-112.8, -94.9, -247.1], [167.4, -86.1, 98.8], [-103.9, 136.5, 135.1], [-2.8, -59.1, -248.1], [29.6, 44.0, 187.3], [25.7, -33.4, -5.1], [-45.4, 10.1, -72.4], [-189.7, 75.4, -212.8], [38.4, -48.5, -24.0], [-44.5, -54.5, -16.0], [164.8, 153.8, 90.3], [-54.6, -24.2, 50.0], [20.8, -24.2, -23.1], [-119.2, -17.4, -90.2], [-3.2, 20.9, 39.0], [145.9, -80.0, -35.7], [127.9, 16.2, 111.3], [-11.1, -20.7, -94.1], [0.2, -5.8, 18.6], [-0.7, 33.5, 85.6], [139.0, -89.4, 97.7]]}

Bond to hydrogen, length, relaxed length, force on H away from its neighbour:
O1–H19 0.913 0.957 65.9
C2–H20 1.019 1.093 69.2
C3–H21 0.905 1.082 240.9
C4–H22 1.256 1.083 -77.7
C7–H23 1.141 1.080 -36.7
C8–H24 0.951 1.081 150.3
C9–H25 1.157 1.079 -44.3
C10–H26 0.941 1.081 169.4
C11–H27 0.940 1.081 170.0
C13–H28 0.987 1.083 96.8
C14–H29 1.103 1.080 -15.2
C17–H30 0.996 1.078 90.7
C18–H31 0.928 1.079 191.3

## Cc1ccc(C(=O)/C=C/C(O)O)cc1

Energy above the relaxed shape: 76.1 kcal/mol

{"atoms": ["C", "C", "C", "C", "C", "C", "O", "C", "C", "C", "O", "O", "C", "C", "H", "H", "H", "H", "H", "H", "H", "H", "H", "H", "H", "H"],
 "positions": [[3.61, 3.095, -0.817], [2.562, 2.144, -0.156], [1.497, 1.637, -1.103], [0.533, 0.71, -0.816], [0.664, 0.264, 0.603], [-0.477, -0.679, 1.134], [-0.604, -0.92, 2.363], [-1.355, -1.417, 0.261], [-2.419, -2.103, 0.672], [-3.243, -2.758, -0.272], [-2.885, -2.637, -1.583], [-4.516, -2.54, 0.11], [1.506, 0.986, 1.468], [2.471, 1.778, 1.101], [3.265, 3.416, -1.734], [3.78, 3.804, -0.108], [4.515, 2.572, -0.892], [1.497, 2.075, -2.074], [-0.09, 0.27, -1.497], [-1.144, -1.378, -0.907], [-2.569, -2.259, 1.743], [-3.308, -3.973, 0.022], [-3.533, -3.051, -2.099], [-4.677, -1.493, 0.014], [1.512, 0.475, 2.47], [3.208, 2.148, 1.926]],
 "forces": [[-39.7, -75.8, 45.6], [-35.5, 21.2, -152.8], [41.3, 27.3, 18.8], [74.6, 4.8, 118.3], [-71.8, 14.3, -43.9], [47.2, 1.4, 78.9], [14.3, 24.3, -45.9], [11.9, 15.7, -94.9], [66.8, 18.9, 26.2], [-10.3, -150.2, 29.7], [26.9, 40.9, 9.8], [-85.3, 114.1, -25.4], [-91.3, -153.0, 63.5], [107.0, 70.5, 76.3], [-12.7, 21.3, -39.8], [9.9, 60.6, 33.9], [29.8, -19.4, -11.8], [6.1, 5.0, -15.5], [-35.1, -15.9, -34.7], [-13.2, -2.2, 62.2], [-7.9, 4.5, -11.2], [25.4, 55.6, -17.5], [-31.3, -21.8, -24.4], [5.8, -76.0, 10.0], [-4.0, 27.1, -15.4], [-28.9, -13.1, -40.1]]}

Bond to hydrogen, length, relaxed length, force on H away from its neighbour:
C1–H15 1.031 1.088 46.3
C1–H16 1.017 1.089 67.5
C1–H17 1.048 1.091 36.3
C3–H18 1.065 1.083 16.2
C4–H19 1.022 1.080 51.3
C8–H20 1.188 1.078 -63.6
C9–H21 1.093 1.083 -10.5
C10–H22 1.252 1.093 -59.4
O11–H23 0.926 0.960 45.2
O12–H24 1.064 0.962 -76.6
C13–H25 1.125 1.080 -26.1
C14–H26 1.166 1.083 -50.8

## CS/C=C/C=C\C=C\OC(F)(F)F

Energy above the relaxed shape: 38.5 kcal/mol

{"atoms": ["C", "S", "C", "C", "C", "C", "C", "C", "O", "C", "F", "F", "F", "H", "H", "H", "H", "H", "H", "H", "H", "H"],
 "positions": [[0.937, -0.863, -5.196], [1.165, -1.577, -3.577], [-0.096, -0.631, -2.761], [-0.015, -0.459, -1.394], [-1.153, 0.274, -0.777], [-1.199, 0.546, 0.639], [-0.135, 0.166, 1.53], [-0.308, 0.495, 2.871], [0.694, 0.104, 3.818], [0.42, 0.555, 4.971], [0.496, 1.98, 5.089], [1.467, 0.19, 5.848], [-0.684, 0.171, 5.526], [1.564, -1.48, -5.864], [-0.061, -1.028, -5.569], [1.311, 0.131, -5.213], [-0.927, -0.345, -3.301], [0.891, -0.798, -0.825], [-1.899, 0.569, -1.286], [-2.069, 1.091, 0.987], [0.747, -0.304, 1.277], [-1.152, 1.095, 3.31]],
 "forces": [[21.9, -39.0, -18.5], [-21.4, 11.3, 8.3], [68.7, -34.8, 66.6], [-26.9, 19.4, -27.4], [151.0, -53.0, 174.1], [12.8, -18.0, -95.6], [-60.8, 46.7, 89.0], [3.9, -5.4, -35.9], [-20.3, -4.7, -73.4], [86.5, 66.5, 121.1], [-19.3, -49.2, -17.9], [-38.1, -0.2, -34.7], [-23.8, -2.7, -0.1], [-1.5, 8.6, 5.1], [-10.2, 10.2, 2.7], [-3.1, 20.2, -4.0], [-36.1, 15.0, -26.3], [-27.1, 10.0, -13.9], [-118.1, 44.9, -91.9], [4.3, -2.2, 6.7], [34.1, -23.3, -18.4], [23.3, -20.3, -15.7]]}

Bond to hydrogen, length, relaxed length, force on H away from its neighbour:
C1–H14 1.105 1.087 -8.7
C1–H15 1.078 1.088 6.9
C1–H16 1.062 1.086 17.9
C3–H17 1.031 1.086 47.0
C4–H18 1.122 1.083 -31.9
C5–H19 0.950 1.083 155.9
C6–H20 1.084 1.083 -2.4
C7–H21 1.031 1.082 44.3
C8–H22 1.125 1.080 -34.4

## C/C(=C\Cl)P(C)C

Energy above the relaxed shape: 172.7 kcal/mol

{"atoms": ["C", "C", "C", "Cl", "P", "C", "C", "H", "H", "H", "H", "H", "H", "H", "H", "H", "H"],
 "positions": [[-1.155, -0.006, 1.117], [0.543, -0.054, 0.887], [1.256, 0.252, 1.975], [1.116, 0.3, 3.632], [0.977, -0.162, -0.71], [-0.333, -1.359, -1.589], [0.19, 1.189, -1.624], [-1.594, 0.692, 0.65], [-1.191, -0.964, 1.33], [-1.096, 0.457, 2.307], [2.463, 0.074, 1.631], [0.112, -2.333, -0.819], [-1.282, -1.229, -1.187], [0.101, -1.711, -2.564], [-1.109, 1.307, -1.26], [0.702, 2.429, -1.268], [0.475, 1.249, -2.506]],
 "forces": [[190.5, 20.9, 184.9], [-148.9, 49.3, 99.8], [139.7, -48.3, -82.2], [-20.9, 7.3, 16.2], [32.0, -25.3, -135.2], [141.1, -80.6, 87.9], [-93.6, 117.5, 263.9], [-86.9, 90.7, -97.2], [-52.1, -107.3, -1.9], [-14.8, -25.6, -70.7], [-67.9, 21.0, 31.1], [-35.4, 45.2, -50.6], [-45.6, 8.6, -13.0], [-31.8, 19.6, 17.6], [91.6, -6.6, -42.5], [-34.8, -81.2, -12.4], [37.9, -5.4, -195.9]]}

Bond to hydrogen, length, relaxed length, force on H away from its neighbour:
C1–H8 0.948 1.090 155.0
C1–H9 0.982 1.090 106.2
C1–H10 1.278 1.087 -75.8
C3–H11 1.268 1.079 -76.0
C6–H12 1.319 1.089 -74.9
C6–H13 1.039 1.090 37.7
C6–H14 1.124 1.089 -33.7
C7–H15 1.354 1.090 -99.9
C7–H16 1.388 1.089 -88.6
C7–H17 0.929 1.090 197.3